# Isomers, calculated (isolated molecules, 298.15 K)

## C4H3F3N2 (±0.19 kcal/mol)

isomer,relative enthalpy (kcal/mol)
[N-]=[N+]=C/C=C/C(F)(F)F,0.0
[N-]=[N+]=C/C=C\C(F)(F)F,1.3

## C11H14OSSi (±0.6 kcal/mol)

isomer,relative enthalpy (kcal/mol)
C[Si](C)(C)c1ccc(-c2ccco2)s1,0.0
C[Si](C)(C)c1ccc(-c2cccs2)o1,1.2

## C10H9FN2O2 (±0.2 kcal/mol)

isomer,relative enthalpy (kcal/mol)
O=[N+]([O-])c1ccc(/N=C/C=C/CF)cc1,0.0
O=[N+]([O-])c1ccc(/N=C\C=C\CF)cc1,1.1
O=[N+]([O-])c1ccc(/N=C/C=C\CF)cc1,1.2
O=[N+]([O-])c1ccc(/N=C\C=C/CF)cc1,4.0

## C7H15NO2 (±0.5 kcal/mol)

isomer,relative enthalpy (kcal/mol)
CCCNC(=O)OCCC,0.0
CC(C)[C@H](CCN)C(=O)O,0.8
NC(=O)CCCCCCO,3.4
COC(=O)CC[C@H](C)CN,10.7
CCCC(=O)N(C)COC,21.4
CO[C@](O)(CCN)C1CC1,41.8

## C10H10FN (±0.5 kcal/mol)

isomer,relative enthalpy (kcal/mol)
C[C@H](F)Cc1ccc(C#N)cc1,0.0
N#CCCCc1ccc(F)cc1,3.0
C[C@H](C#N)Cc1ccc(F)cc1,3.1
N#Cc1ccc(CCCF)cc1,3.9

## C6H9BrN2O2 (±0.5 kcal/mol)

isomer,relative enthalpy (kcal/mol)
NC(=O)[C@H]1CCN(Br)C(=O)C1,0.0
CC(=O)N[C@H]1CC(=O)N(Br)C1,3.8

## C14H22N4O2S (±0.3 kcal/mol)

isomer,relative enthalpy (kcal/mol)
CC(C)[C@H]1CCC[C@H]2NCOC[C@]21NC(=O)c1ncsn1,0.0
CC(C)[C@H]1CCC[C@H]2NCOC[C@@]21NC(=O)c1ncsn1,0.9
CC(C)[C@H]1CCC[C@@H]2NCOC[C@]21NC(=O)c1ncsn1,4.2
CC(C)[C@H]1CCC[C@@H]2NCOC[C@@]21NC(=O)c1ncsn1,4.2

## C7H9N7O (±0.2 kcal/mol)

isomer,relative enthalpy (kcal/mol)
CN(C)/C(=C/c1nnon1)n1cncn1,0.0
CN(C)/C(=C\c1nnon1)n1cncn1,0.1